A distorted molecule, calculated positions (Å) and forces (eV/Å, ±0.009). Atoms in the order of the SMILES, hydrogens last

## CS[C@H]1CC[C@H](c2ccc(C#N)cc2)C1

Energy above the relaxed shape: 1.85 eV

| atom | x (Å) | y (Å) | z (Å) | Fx (eV/Å) | Fy (eV/Å) | Fz (eV/Å) |
| --- | --- | --- | --- | --- | --- | --- |
| C1 | -2.56 | -2.31 | -2.80 | -1.91 | 0.58 | 2.23 |
| S2 | -0.84 | -2.05 | -2.98 | 1.22 | 0.11 | 0.46 |
| C3 | -0.30 | -2.23 | -1.22 | 1.79 | 2.09 | -1.88 |
| C4 | 1.32 | -2.21 | -1.22 | -1.88 | -1.46 | -1.07 |
| C5 | 1.68 | -1.19 | -0.22 | 0.74 | 3.75 | -2.63 |
| C6 | 0.50 | -0.09 | -0.40 | 3.14 | 0.02 | 1.67 |
| C7 | 0.51 | 1.07 | 0.63 | -1.13 | -1.99 | -2.00 |
| C8 | -0.48 | 2.06 | 0.50 | -0.48 | -4.88 | -4.93 |
| C9 | -0.63 | 3.01 | 1.36 | -0.08 | 3.97 | 3.80 |
| C10 | 0.24 | 3.05 | 2.46 | 1.79 | 0.12 | 0.24 |
| C11 | 0.19 | 4.22 | 3.35 | -0.50 | 2.57 | 3.54 |
| N12 | 0.09 | 5.11 | 4.18 | 0.54 | -3.93 | -3.99 |
| C13 | 1.34 | 2.07 | 2.57 | -2.36 | 4.33 | 2.31 |
| C14 | 1.40 | 1.08 | 1.66 | 0.09 | 0.20 | 0.03 |
| C15 | -0.64 | -1.01 | -0.40 | -3.32 | 0.46 | 1.67 |
| H16 | -2.77 | -3.32 | -2.40 | 0.08 | 0.56 | -0.11 |
| H17 | -2.99 | -2.26 | -3.78 | -0.32 | 0.22 | -0.47 |
| H18 | -3.08 | -1.51 | -2.08 | 1.06 | -1.59 | -1.58 |
| H19 | -0.74 | -3.09 | -0.85 | -0.62 | -1.75 | 0.71 |
| H20 | 1.66 | -2.04 | -2.30 | -0.17 | 0.02 | 1.64 |
| H21 | 1.61 | -3.21 | -0.91 | 0.42 | -0.26 | -0.21 |
| H22 | 2.67 | -0.74 | -0.48 | -0.78 | -0.25 | 0.41 |
| H23 | 1.71 | -1.44 | 0.78 | -0.08 | -1.17 | 1.91 |
| H24 | 0.64 | 0.32 | -1.36 | 0.11 | 0.67 | -1.46 |
| H25 | -1.20 | 1.91 | -0.37 | 1.09 | 0.46 | 1.19 |
| H26 | -1.37 | 3.78 | 1.20 | -0.02 | -0.02 | 0.31 |
| H27 | 2.01 | 2.24 | 3.43 | -0.30 | -0.52 | -0.79 |
| H28 | 2.18 | 0.41 | 1.81 | 1.03 | -1.43 | -0.33 |
| H29 | -1.59 | -0.48 | -0.67 | 0.76 | -0.72 | -0.11 |
| H30 | -0.81 | -1.29 | 0.67 | 0.09 | -0.16 | -0.58 |